## Deprotonation enthalpies, calculated (isolated molecules, 298.15 K, ±1.9 kJ/mol)

### O=S(=O)(CO)NCCl

ion formed: atom; deprotonation enthalpy (kJ/mol)
O=S(=O)(C[O-])NCCl: O; 1437.3
O=S(=O)([CH-]O)NCCl: C; 1532.3

### C1NC2CSOC2N1

C1[N-]C2CSOC2N1: N; 1574.0